## Computed conformers (gas phase, atoms numbered as in the SMILES, hydrogens last, machine-learned potential, ±0.1 kcal/mol)

### O=C(O[C@H]1CCC[C@H]2CCCN[C@H]21)[C@H]1Cc2ccccc2O1

conformer: shape | relative energy (kcal/mol)
- 1: O1-C2-O3-C4 -12°; C2-O3-C4-C5 161°; O1-C2-C14-C15 -10° | 0.00
- 2: O1-C2-O3-C4 1°; C2-O3-C4-C5 152°; O1-C2-C14-C15 -93° | 1.02
- 3: O1-C2-O3-C4 1°; C2-O3-C4-C5 149°; O1-C2-C14-C15 -108° | 1.26
- 4: O1-C2-O3-C4 0°; C2-O3-C4-C5 151°; O1-C2-C14-C15 85° | 1.78

### O=C(O[C@H]1CCC[C@H]2CCCN[C@H]21)[C@@H]1Cc2ccccc2O1

- 1: O1-C2-O3-C4 -11°; C2-O3-C4-C5 169°; O1-C2-C14-C15 103°; O3 on C4 equatorial; C9 on C8 equatorial; N12 on C13 axial; C7 on C8 axial; C4 on C13 equatorial | 0.00
- 2: O1-C2-O3-C4 -11°; C2-O3-C4-C5 169°; O1-C2-C14-C15 104°; O3 on C4 equatorial; C9 on C8 equatorial; N12 on C13 axial; C7 on C8 axial; C4 on C13 equatorial | 0.02
- 3: O1-C2-O3-C4 2°; C2-O3-C4-C5 83°; O1-C2-C14-C15 -49°; O3 on C4 equatorial; C9 on C8 equatorial; N12 on C13 axial; C7 on C8 axial; C4 on C13 equatorial | 4.05
- 4: O1-C2-O3-C4 5°; C2-O3-C4-C5 70°; O1-C2-C14-C15 -92° | 4.82
- 5: O1-C2-O3-C4 -1°; C2-O3-C4-C5 152°; O1-C2-C14-C15 -76° | 5.38

### O=C(O[C@H]1CCC[C@@H]2CCCN[C@H]21)[C@H]1Cc2ccccc2O1

- 1: O1-C2-O3-C4 -14°; C2-O3-C4-C5 144°; O1-C2-C14-C15 86° | 0.00
- 2: O1-C2-O3-C4 -9°; C2-O3-C4-C5 150°; O1-C2-C14-C15 87° | 0.87
- 3: O1-C2-O3-C4 -11°; C2-O3-C4-C5 150°; O1-C2-C14-C15 67° | 1.12
- 4: O1-C2-O3-C4 -5°; C2-O3-C4-C5 149°; O1-C2-C14-C15 -111° | 3.32

### OCCc1cc2ccc(CN[C@H]3CCCCN3)cc2nn1

- 1: H22-O1-C2-C3 54°; O1-C2-C3-C4 -73°; C2-C3-C4-C5 -138°; C8-C9-C10-N11 87°; C9-C10-N11-C12 -171°; N11 on C12 axial; hydrogen bond O1-H···N21 2.04 Å | 0.00
- 2: H22-O1-C2-C3 -52°; O1-C2-C3-C4 72°; C2-C3-C4-C5 137°; C8-C9-C10-N11 -164°; C9-C10-N11-C12 81°; N11 on C12 axial; hydrogen bond O1-H···N21 2.03 Å | 0.01
- 3: H22-O1-C2-C3 71°; O1-C2-C3-C4 -179°; C2-C3-C4-C5 -105°; C8-C9-C10-N11 -60°; C9-C10-N11-C12 -180°; N11 on C12 axial | 1.24
- 4: H22-O1-C2-C3 -171°; O1-C2-C3-C4 66°; C2-C3-C4-C5 -97°; C8-C9-C10-N11 -136°; C9-C10-N11-C12 87°; N11 on C12 axial | 1.30
- 5: H22-O1-C2-C3 -73°; O1-C2-C3-C4 63°; C2-C3-C4-C5 -111°; C8-C9-C10-N11 -70°; C9-C10-N11-C12 -62°; N11 on C12 axial | 2.43

### CS[C@]1([C@H](C)CC(=O)O)CCCC[C@@H]1C

- 1: C1-S2-C3-C4 -33°; S2-C3-C4-C5 -64°; C3-C4-C6-C7 -180°; C4-C6-C7-O8 -118°; C6-C7-O9-H25 -180°; S2 on C3 axial; C4 on C3 equatorial; C15 on C14 equatorial | 0.00
- 2: C1-S2-C3-C4 91°; S2-C3-C4-C5 -58°; C3-C4-C6-C7 -159°; C4-C6-C7-O8 20°; C6-C7-O9-H25 -177°; S2 on C3 axial; C4 on C3 equatorial; C15 on C14 equatorial | 0.76
- 3: C1-S2-C3-C4 -33°; S2-C3-C4-C5 -64°; C3-C4-C6-C7 60°; C4-C6-C7-O8 -108°; C6-C7-O9-H25 179°; S2 on C3 axial; C4 on C3 equatorial; C15 on C14 equatorial | 1.82
- 4: C1-S2-C3-C4 94°; S2-C3-C4-C5 -68°; C3-C4-C6-C7 61°; C4-C6-C7-O8 -110°; C6-C7-O9-H25 179°; S2 on C3 axial; C4 on C3 equatorial; C15 on C14 equatorial | 2.26
- 5: C1-S2-C3-C4 -72°; S2-C3-C4-C5 84°; C3-C4-C6-C7 -156°; C4-C6-C7-O8 16°; C6-C7-O9-H25 -178°; S2 on C3 equatorial; C4 on C3 axial; C15 on C14 axial | 2.28

### CC/N=C(/CCC(C)=O)OC

- 1: C1-C2-N3-C4 178°; N3-C4-C5-C6 3°; C4-C5-C6-C7 67°; C5-C6-C7-C8 -145°; N3-C4-O10-C11 -175° | 0.00
- 2: C1-C2-N3-C4 -86°; N3-C4-C5-C6 -4°; C4-C5-C6-C7 -67°; C5-C6-C7-C8 147°; N3-C4-O10-C11 175° | 0.31
- 3: C1-C2-N3-C4 -86°; N3-C4-C5-C6 4°; C4-C5-C6-C7 67°; C5-C6-C7-C8 -145°; N3-C4-O10-C11 -167° | 0.38
- 4: C1-C2-N3-C4 -180°; N3-C4-C5-C6 0°; C4-C5-C6-C7 -180°; C5-C6-C7-C8 180°; N3-C4-O10-C11 -179° | 1.43
- 5: C1-C2-N3-C4 86°; N3-C4-C5-C6 1°; C4-C5-C6-C7 -178°; C5-C6-C7-C8 -176°; N3-C4-O10-C11 173° | 1.70